# Electron affinities of radicals, calculated (isolated molecules, 298.15 K, from a machine-learned potential, ±0.4 kcal/mol)

radical	anion	electron affinity (kcal/mol)
O=C([N]O)NO	O=C([N-]O)NO	57.1
[O]NC(=O)NO	O=C(N[O-])NO	47.3
C[N]c1ccc[nH]1	C[N-]c1ccc[nH]1	22.7
CNC1=CC=C[N]1	CNc1ccc[n-]1	33.6
[NH]c1cc(C(=O)O)on1	[NH-]c1cc(C(=O)O)on1	55.2
Nc1cc(C([O])=O)on1	Nc1cc(C(=O)[O-])on1	92.7
CS[N]C(=S)NN	CS[N-]C(=S)NN	59.4
CSNC(=S)[N]N	CSNC(=S)[N-]N	53.9
CSNC(=S)N[NH]	CSNC(=S)N[NH-]	37.7
C=C(C)B[CH]S(C)(=O)=O	C=C(C)B[CH-]S(C)(=O)=O	76.2